Calculated conformers of CC(C)[C@@H]1C[C@H](F)CC[C@@H]1O (isolated molecules, atoms numbered as in the SMILES, hydrogens last, from a machine-learned potential, ±0.004 eV)

conformer: shape, energy above the lowest (eV)
- 1: C1-C2-C4-C5 176°; C9-C10-O11-H28 57°; C2 on C4 equatorial; F7 on C6 equatorial; O11 on C10 axial, 0.000
- 2: C1-C2-C4-C5 176°; C9-C10-O11-H28 -62°; C2 on C4 equatorial; F7 on C6 equatorial; O11 on C10 axial, 0.029
- 3: C1-C2-C4-C5 52°; C9-C10-O11-H28 55°; C2 on C4 equatorial; F7 on C6 equatorial; O11 on C10 axial, 0.054
- 4: C1-C2-C4-C5 64°; C9-C10-O11-H28 -178°; C2 on C4 equatorial; F7 on C6 equatorial; O11 on C10 axial, 0.076
- 5: C1-C2-C4-C5 -40°; C9-C10-O11-H28 55°; C2 on C4 axial; F7 on C6 axial; O11 on C10 equatorial, 0.186